Calculated positions (Å), a relaxed molecule. Atoms in no particular order

atom x y z
O1 -1.010 1.759 1.102
H2 -0.987 -1.173 -1.929
C3 -0.462 -1.149 0.171
H4 -2.237 -0.501 -0.887
C5 1.577 -0.895 1.322
H6 -1.425 2.011 -2.064
H7 -0.927 -0.777 1.087
Si8 -0.454 1.127 -1.398
O9 0.755 2.772 0.339
H10 -0.493 -2.242 0.180
N11 -0.186 1.995 0.213
H12 1.620 -1.955 1.581
H13 0.830 1.147 -2.097
H14 1.090 -0.346 2.133
H15 2.584 -0.516 1.182
C16 -1.161 -0.558 -1.043
O17 0.883 -0.700 0.106

Bonds of each atom but hydrogen, with their lengths:
O1: N11 1.235
C3: H7 1.093, H10 1.093, C16 1.520, O17 1.419
C5: H12 1.092, H14 1.094, H15 1.085, O17 1.414
Si8: H6 1.472, N11 1.849, H13 1.462, C16 1.861
O9: N11 1.227
N11: O1 1.235, Si8 1.849, O9 1.227
C16: H2 1.092, C3 1.520, H4 1.089, Si8 1.861
O17: C3 1.419, C5 1.414

Double bond: O9=N11

SMILES: COCC[SiH2][N+](=O)[O-]

Atoms in the order of the SMILES: C5, O17, C3, C16, Si8, N11, O9, O1